**Computed conformers of CC(=O)N[C@@]1(S(N)(=O)=O)C[C@@H]2NCC[C@@H]2O1 (isolated molecules, atoms numbered as in the SMILES, hydrogens last, ±0.1 kcal/mol)**

conformer: shape | ΔE (kcal/mol)
1: C1-C2-N4-C5 -173°; C2-N4-C5-S6 56°; N4-C5-S6-N7 -85°; C5-S6-N7-H21 51°; hydrogen bond N7-H···O3 1.91 Å; hydrogen bond N12-H···O9 2.17 Å | 0.00
2: C1-C2-N4-C5 -175°; C2-N4-C5-S6 58°; N4-C5-S6-N7 -86°; C5-S6-N7-H21 51°; hydrogen bond N7-H···O3 1.94 Å | 0.55
3: C1-C2-N4-C5 -172°; C2-N4-C5-S6 178°; N4-C5-S6-N7 -65°; C5-S6-N7-H21 -79°; hydrogen bond N12-H···O9 2.19 Å | 1.25
4: C1-C2-N4-C5 173°; C2-N4-C5-S6 179°; N4-C5-S6-N7 -74°; C5-S6-N7-H21 68°; hydrogen bond N4-H···O9 2.24 Å | 2.89
5: C1-C2-N4-C5 -171°; C2-N4-C5-S6 -175°; N4-C5-S6-N7 -166°; C5-S6-N7-H21 93°; hydrogen bond N4-H···O8 2.28 Å | 3.14